Computed positions (bohr), relaxed molecules. Atoms in the order of the SMILES, hydrogens last

C#CC[C@H]1CC[C@@H](Cl)C1=O:

Angles: C1–C2–C3 178°, C2–C3–C4 112°, C3–C4–C5 117°, C3–C4–C9 112°, C5–C4–C9 104°, C4–C5–C6 104°, C5–C6–C7 104°, C6–C7–Cl8 111°, C6–C7–C9 104°, Cl8–C7–C9 106°, C4–C9–C7 108°, C4–C9–O10 126°, C7–C9–O10 125°

Positions:
C1 3.621 -2.357 5.404
C2 3.284 -0.910 3.678
C3 2.815 0.786 1.551
C4 0.946 -0.347 -0.329
C5 -1.741 -0.794 0.634
C6 -3.353 -0.704 -1.774
C7 -2.211 1.448 -3.289
Cl8 -3.311 4.437 -2.130
C9 0.609 1.331 -2.645
O10 2.268 2.373 -3.796
H11 3.945 -3.612 6.934
H12 4.582 1.206 0.578
H13 2.069 2.577 2.252
H14 1.718 -2.130 -1.041
H15 -2.291 0.735 1.902
H16 -1.931 -2.565 1.657
H17 -3.100 -2.449 -2.850
H18 -5.358 -0.447 -1.423
H19 -2.557 1.428 -5.309

N#CC(=O)CC(=O)O:

Angles: N1–C2–C3 177°, C2–C3–O4 121°, C2–C3–C5 115°, O4–C3–C5 124°, C3–C5–C6 111°, C5–C6–O7 125°, C5–C6–O8 111°, O7–C6–O8 124°

Positions:
N1 -0.662 2.438 -5.155
C2 -1.200 2.200 -3.049
C3 -1.766 1.964 -0.329
O4 -3.728 2.741 0.515
C5 0.287 0.772 1.244
C6 0.628 -1.968 0.534
O7 -0.718 -3.104 -0.894
O8 2.620 -2.982 1.727
H9 -0.239 0.904 3.228
H10 2.070 1.769 0.968
H11 2.708 -4.731 1.211

FC(F)[C@H](Br)CCc1ccccc1:

Angles: F1–C2–F3 107°, F1–C2–C4 108°, F3–C2–C4 111°, C2–C4–Br5 107°, C2–C4–C6 113°, Br5–C4–C6 112°, C4–C6–C7 113°, C6–C7–C8 113°, C7–C8–C9 120°, C7–C8–C13 121°, C9–C8–C13 119°, C8–C9–C10 121°, C9–C10–C11 120°, C10–C11–C12 120°, C11–C12–C13 120°, C8–C13–C12 121°

Positions:
F1 5.439 3.029 -1.441
C2 3.570 3.942 -2.953
F3 3.494 6.473 -2.602
C4 1.109 2.714 -2.170
Br5 -1.429 3.633 -4.679
C6 0.283 3.434 0.476
C7 -2.015 1.943 1.404
C8 -1.592 -0.868 1.336
C9 0.023 -2.019 3.075
C10 0.486 -4.601 2.977
C11 -0.661 -6.078 1.127
C12 -2.273 -4.953 -0.613
C13 -2.732 -2.365 -0.508
H14 4.077 3.568 -4.909
H15 1.329 0.678 -2.361
H16 1.888 3.063 1.720
H17 -0.103 5.454 0.546
H18 -3.655 2.427 0.256
H19 -2.427 2.541 3.335
H20 0.920 -0.883 4.522
H21 1.735 -5.462 4.344
H22 -0.304 -8.087 1.049
H23 -3.175 -6.086 -2.054
H24 -3.982 -1.493 -1.874

COCC/C(=N\CC(=O)O)OC:

Angles: C1–O2–C3 112°, O2–C3–C4 108°, C3–C4–C5 111°, C4–C5–N6 129°, C4–C5–O11 111°, N6–C5–O11 121°, C5–N6–C7 120°, N6–C7–C8 110°, C7–C8–O9 122°, C7–C8–O10 115°, O9–C8–O10 123°, C5–O11–C12 116°

Positions:
C1 -1.928 -5.066 2.892
O2 -0.413 -3.302 1.584
C3 -0.341 -3.813 -1.027
C4 1.293 -1.812 -2.274
C5 0.182 0.773 -1.928
N6 0.817 2.472 -0.364
C7 2.841 1.995 1.423
C8 3.053 4.177 3.284
O9 4.598 4.215 4.944
O10 1.383 6.038 2.921
O11 -1.743 1.140 -3.545
C12 -3.046 3.487 -3.321
H13 -1.182 -6.982 2.682
H14 -3.874 -5.027 2.197
H15 -1.903 -4.541 4.876
H16 -2.251 -3.773 -1.823
H17 0.462 -5.691 -1.371
H18 1.409 -2.204 -4.292
H19 3.188 -1.885 -1.478
H20 2.523 0.280 2.517
H21 4.677 1.832 0.496
H22 0.392 5.513 1.458
H23 -4.528 3.430 -4.734
H24 -3.846 3.686 -1.438
H25 -1.768 5.057 -3.680